Electron affinities of radicals (calculated, isolated molecules, 298.15 K, ±0.03 eV):

| radical | anion | electron affinity (eV) |
| --- | --- | --- |
| [O]C(=O)c1cccc(C(=O)NCBr)c1 | O=C([O-])c1cccc(C(=O)NCBr)c1 | 4.043 |
| O=C(O)c1cccc(C(=O)[N]CBr)c1 | O=C(O)c1cccc(C(=O)[N-]CBr)c1 | 3.678 |